# Calculated enthalpies of homolysis (gas phase, 298.15 K, some bonds left out, from a machine-learned potential, ±2 kJ/mol)

## C#CCC(=O)OC=C

{"bond": "C-C", "radicals_formed": "[C]#C + [CH2]C(=O)OC=C", "enthalpy_of_homolysis_kj_per_mol": 495}
{"bond": "C-C", "radicals_formed": "C#C[CH2] + C=CO[C]=O", "enthalpy_of_homolysis_kj_per_mol": 334}
{"bond": "C-O", "radicals_formed": "C#CC[C]=O + C=C[O]", "enthalpy_of_homolysis_kj_per_mol": 317}
{"bond": "C-O", "radicals_formed": "C#CCC([O])=O + vinyl radical ([CH]=C)", "enthalpy_of_homolysis_kj_per_mol": 422}
{"bond": "C-H", "radicals_formed": "[C]#CCC(=O)OC=C + hydrogen atom ([H])", "enthalpy_of_homolysis_kj_per_mol": 560}
{"bond": "C-H", "radicals_formed": "C#C[CH]C(=O)OC=C + hydrogen atom ([H])", "enthalpy_of_homolysis_kj_per_mol": 357}
{"bond": "C-H", "radicals_formed": "C#CCC(=O)O[C]=C + hydrogen atom ([H])", "enthalpy_of_homolysis_kj_per_mol": 475}
{"bond": "C-H", "radicals_formed": "[CH]=COC(=O)CC#C + hydrogen atom ([H])", "enthalpy_of_homolysis_kj_per_mol": 478}

## COCC(=O)N(C)CF

{"bond": "C-O", "radicals_formed": "methyl radical ([CH3]) + CN(CF)C(=O)C[O]", "enthalpy_of_homolysis_kj_per_mol": 353}
{"bond": "C-O", "radicals_formed": "methoxy radical (C[O]) + [CH2]C(=O)N(C)CF", "enthalpy_of_homolysis_kj_per_mol": 338}
{"bond": "C-C", "radicals_formed": "[CH2]OC + CN([C]=O)CF", "enthalpy_of_homolysis_kj_per_mol": 340}
{"bond": "C-N", "radicals_formed": "COC[C]=O + C[N]CF", "enthalpy_of_homolysis_kj_per_mol": 384}
{"bond": "C-N", "radicals_formed": "COCC(=O)[N]CF + methyl radical ([CH3])", "enthalpy_of_homolysis_kj_per_mol": 388}
{"bond": "C-N", "radicals_formed": "C[N]C(=O)COC + [CH2]F", "enthalpy_of_homolysis_kj_per_mol": 403}
{"bond": "C-F", "radicals_formed": "[CH2]N(C)C(=O)COC + fluorine atom ([F])", "enthalpy_of_homolysis_kj_per_mol": 458}
{"bond": "C-H", "radicals_formed": "[CH2]OCC(=O)N(C)CF + hydrogen atom ([H])", "enthalpy_of_homolysis_kj_per_mol": 406}
{"bond": "C-H", "radicals_formed": "CO[CH]C(=O)N(C)CF + hydrogen atom ([H])", "enthalpy_of_homolysis_kj_per_mol": 377}
{"bond": "C-H", "radicals_formed": "[CH2]N(CF)C(=O)COC + hydrogen atom ([H])", "enthalpy_of_homolysis_kj_per_mol": 399}

## C=C(C)C=C(O)CC1CO1

{"bond": "C-C", "radicals_formed": "C=[C]C=C(O)CC1CO1 + methyl radical ([CH3])", "enthalpy_of_homolysis_kj_per_mol": 378}
{"bond": "C-C", "radicals_formed": "C=[C]C + [CH]=C(O)CC1CO1", "enthalpy_of_homolysis_kj_per_mol": 484}
{"bond": "C-O", "radicals_formed": "C=C(C)C=[C]CC1CO1 + hydroxyl radical ([OH])", "enthalpy_of_homolysis_kj_per_mol": 461}
{"bond": "C-C", "radicals_formed": "C=C(C)C=[C]O + [CH2]C1CO1", "enthalpy_of_homolysis_kj_per_mol": 419}
{"bond": "C-C", "radicals_formed": "[CH2]C(O)=CC(=C)C + [CH]1CO1", "enthalpy_of_homolysis_kj_per_mol": 339}
{"bond": "C-H", "radicals_formed": "[CH]=C(C)C=C(O)CC1CO1 + hydrogen atom ([H])", "enthalpy_of_homolysis_kj_per_mol": 471}
{"bond": "C-H", "radicals_formed": "[CH2]C(=C)C=C(O)CC1CO1 + hydrogen atom ([H])", "enthalpy_of_homolysis_kj_per_mol": 374}
{"bond": "C-H", "radicals_formed": "C=C(C)[C]=C(O)CC1CO1 + hydrogen atom ([H])", "enthalpy_of_homolysis_kj_per_mol": 445}
{"bond": "O-H", "radicals_formed": "C=C(C)C=C([O])CC1CO1 + hydrogen atom ([H])", "enthalpy_of_homolysis_kj_per_mol": 323}
{"bond": "C-H", "radicals_formed": "C=C(C)C=C(O)[CH]C1CO1 + hydrogen atom ([H])", "enthalpy_of_homolysis_kj_per_mol": 339}
{"bond": "C-H", "radicals_formed": "C=C(C)C=C(O)C[C]1CO1 + hydrogen atom ([H])", "enthalpy_of_homolysis_kj_per_mol": 431}
{"bond": "C-H", "radicals_formed": "C=C(C)C=C(O)CC1[CH]O1 + hydrogen atom ([H])", "enthalpy_of_homolysis_kj_per_mol": 440}

## CC(C)(C)CC(=O)Nc1cccc(C(F)(F)F)c1

{"bond": "C-C", "radicals_formed": "methyl radical ([CH3]) + C[C](C)CC(=O)Nc1cccc(C(F)(F)F)c1", "enthalpy_of_homolysis_kj_per_mol": 363}
{"bond": "C-C", "radicals_formed": "tert-butyl radical (C[C](C)C) + [CH2]C(=O)Nc1cccc(C(F)(F)F)c1", "enthalpy_of_homolysis_kj_per_mol": 347}
{"bond": "C-C", "radicals_formed": "[CH2]C(C)(C)C + O=[C]Nc1cccc(C(F)(F)F)c1", "enthalpy_of_homolysis_kj_per_mol": 370}
{"bond": "C-N", "radicals_formed": "CC(C)(C)C[C]=O + [NH]c1cccc(C(F)(F)F)c1", "enthalpy_of_homolysis_kj_per_mol": 351}
{"bond": "C-N", "radicals_formed": "CC(C)(C)CC([NH])=O + FC(F)(F)c1c[c]ccc1", "enthalpy_of_homolysis_kj_per_mol": 464}
{"bond": "C-C", "radicals_formed": "CC(C)(C)CC(=O)Nc1c[c]ccc1 + F[C](F)F", "enthalpy_of_homolysis_kj_per_mol": 462}
{"bond": "C-F", "radicals_formed": "CC(C)(C)CC(=O)Nc1cccc([C](F)F)c1 + fluorine atom ([F])", "enthalpy_of_homolysis_kj_per_mol": 501}
{"bond": "C-H", "radicals_formed": "[CH2]C(C)(C)CC(=O)Nc1cccc(C(F)(F)F)c1 + hydrogen atom ([H])", "enthalpy_of_homolysis_kj_per_mol": 429}
{"bond": "C-H", "radicals_formed": "CC(C)(C)[CH]C(=O)Nc1cccc(C(F)(F)F)c1 + hydrogen atom ([H])", "enthalpy_of_homolysis_kj_per_mol": 396}
{"bond": "N-H", "radicals_formed": "CC(C)(C)CC(=O)[N]c1cccc(C(F)(F)F)c1 + hydrogen atom ([H])", "enthalpy_of_homolysis_kj_per_mol": 411}
{"bond": "C-H", "radicals_formed": "CC(C)(C)CC(=O)Nc1[c]ccc(C(F)(F)F)c1 + hydrogen atom ([H])", "enthalpy_of_homolysis_kj_per_mol": 475}
{"bond": "C-H", "radicals_formed": "CC(C)(C)CC(=O)Nc1c[c]cc(C(F)(F)F)c1 + hydrogen atom ([H])", "enthalpy_of_homolysis_kj_per_mol": 474}
{"bond": "C-H", "radicals_formed": "CC(C)(C)CC(=O)Nc1cc[c]c(C(F)(F)F)c1 + hydrogen atom ([H])", "enthalpy_of_homolysis_kj_per_mol": 481}
{"bond": "C-H", "radicals_formed": "CC(C)(C)CC(=O)Nc1[c]c(C(F)(F)F)ccc1 + hydrogen atom ([H])", "enthalpy_of_homolysis_kj_per_mol": 479}

## NC=CCC=O

{"bond": "C-N", "radicals_formed": "amino radical ([NH2]) + [CH]=CCC=O", "enthalpy_of_homolysis_kj_per_mol": 438}
{"bond": "C-C", "radicals_formed": "[CH]=CN + [CH2]C=O", "enthalpy_of_homolysis_kj_per_mol": 407}
{"bond": "C-C", "radicals_formed": "[CH2]C=CN + formyl radical ([CH]=O)", "enthalpy_of_homolysis_kj_per_mol": 285}
{"bond": "N-H", "radicals_formed": "[NH]C=CCC=O + hydrogen atom ([H])", "enthalpy_of_homolysis_kj_per_mol": 371}
{"bond": "C-H", "radicals_formed": "N[C]=CCC=O + hydrogen atom ([H])", "enthalpy_of_homolysis_kj_per_mol": 452}
{"bond": "C-H", "radicals_formed": "NC=[C]CC=O + hydrogen atom ([H])", "enthalpy_of_homolysis_kj_per_mol": 473}
{"bond": "C-H", "radicals_formed": "NC=C[CH]C=O + hydrogen atom ([H])", "enthalpy_of_homolysis_kj_per_mol": 302}
{"bond": "C-H", "radicals_formed": "NC=CC[C]=O + hydrogen atom ([H])", "enthalpy_of_homolysis_kj_per_mol": 376}

## COC(=O)C(C)CNC(C)=O

{"bond": "C-O", "radicals_formed": "methyl radical ([CH3]) + CC(=O)NCC(C)C([O])=O", "enthalpy_of_homolysis_kj_per_mol": 370}
{"bond": "C-O", "radicals_formed": "methoxy radical (C[O]) + CC(=O)NCC(C)[C]=O", "enthalpy_of_homolysis_kj_per_mol": 422}
{"bond": "C-C", "radicals_formed": "CO[C]=O + C[CH]CNC(C)=O", "enthalpy_of_homolysis_kj_per_mol": 397}
{"bond": "C-C", "radicals_formed": "COC(=O)[CH]CNC(C)=O + methyl radical ([CH3])", "enthalpy_of_homolysis_kj_per_mol": 360}
{"bond": "C-C", "radicals_formed": "C[CH]C(=O)OC + [CH2]NC(C)=O", "enthalpy_of_homolysis_kj_per_mol": 328}
{"bond": "C-N", "radicals_formed": "[CH2]C(C)C(=O)OC + CC([NH])=O", "enthalpy_of_homolysis_kj_per_mol": 413}
{"bond": "C-N", "radicals_formed": "COC(=O)C(C)C[NH] + acetyl radical (C[C]=O)", "enthalpy_of_homolysis_kj_per_mol": 412}
{"bond": "C-C", "radicals_formed": "COC(=O)C(C)CN[C]=O + methyl radical ([CH3])", "enthalpy_of_homolysis_kj_per_mol": 371}
{"bond": "C-H", "radicals_formed": "[CH2]OC(=O)C(C)CNC(C)=O + hydrogen atom ([H])", "enthalpy_of_homolysis_kj_per_mol": 416}
{"bond": "C-H", "radicals_formed": "COC(=O)[C](C)CNC(C)=O + hydrogen atom ([H])", "enthalpy_of_homolysis_kj_per_mol": 385}
{"bond": "C-H", "radicals_formed": "[CH2]C(CNC(C)=O)C(=O)OC + hydrogen atom ([H])", "enthalpy_of_homolysis_kj_per_mol": 429}
{"bond": "C-H", "radicals_formed": "COC(=O)C(C)[CH]NC(C)=O + hydrogen atom ([H])", "enthalpy_of_homolysis_kj_per_mol": 398}
{"bond": "N-H", "radicals_formed": "COC(=O)C(C)C[N]C(C)=O + hydrogen atom ([H])", "enthalpy_of_homolysis_kj_per_mol": 456}
{"bond": "C-H", "radicals_formed": "[CH2]C(=O)NCC(C)C(=O)OC + hydrogen atom ([H])", "enthalpy_of_homolysis_kj_per_mol": 412}

## C#CC1CC(C)CCC1=O

{"bond": "C-C", "radicals_formed": "[C]#C + CC1C[CH]C(=O)CC1", "enthalpy_of_homolysis_kj_per_mol": 481}
{"bond": "C-C", "radicals_formed": "C#CC1C[CH]CCC1=O + methyl radical ([CH3])", "enthalpy_of_homolysis_kj_per_mol": 376}
{"bond": "C-H", "radicals_formed": "[C]#CC1CC(C)CCC1=O + hydrogen atom ([H])", "enthalpy_of_homolysis_kj_per_mol": 557}
{"bond": "C-H", "radicals_formed": "C#C[C]1CC(C)CCC1=O + hydrogen atom ([H])", "enthalpy_of_homolysis_kj_per_mol": 348}
{"bond": "C-H", "radicals_formed": "C#CC1[CH]C(C)CCC1=O + hydrogen atom ([H])", "enthalpy_of_homolysis_kj_per_mol": 420}
{"bond": "C-H", "radicals_formed": "C#CC1C[C](C)CCC1=O + hydrogen atom ([H])", "enthalpy_of_homolysis_kj_per_mol": 410}
{"bond": "C-H", "radicals_formed": "C#CC1CC([CH2])CCC1=O + hydrogen atom ([H])", "enthalpy_of_homolysis_kj_per_mol": 428}
{"bond": "C-H", "radicals_formed": "C#CC1CC(C)[CH]CC1=O + hydrogen atom ([H])", "enthalpy_of_homolysis_kj_per_mol": 414}
{"bond": "C-H", "radicals_formed": "C#CC1CC(C)C[CH]C1=O + hydrogen atom ([H])", "enthalpy_of_homolysis_kj_per_mol": 385}

## CN(C)COC(=O)C(O)N(C)C

{"bond": "C-N", "radicals_formed": "methyl radical ([CH3]) + C[N]COC(=O)C(O)N(C)C", "enthalpy_of_homolysis_kj_per_mol": 338}
{"bond": "C-N", "radicals_formed": "C[N]C + [CH2]OC(=O)C(O)N(C)C", "enthalpy_of_homolysis_kj_per_mol": 344}
{"bond": "C-O", "radicals_formed": "CN(C)C[O] + CN(C)C(O)[C]=O", "enthalpy_of_homolysis_kj_per_mol": 414}
{"bond": "C-C", "radicals_formed": "CN(C)CO[C]=O + CN(C)[CH]O", "enthalpy_of_homolysis_kj_per_mol": 349}
{"bond": "C-O", "radicals_formed": "CN(C)[CH]C(=O)OCN(C)C + hydroxyl radical ([OH])", "enthalpy_of_homolysis_kj_per_mol": 336}
{"bond": "C-N", "radicals_formed": "CN(C)COC(=O)[CH]O + C[N]C", "enthalpy_of_homolysis_kj_per_mol": 278}
{"bond": "C-N", "radicals_formed": "C[N]C(O)C(=O)OCN(C)C + methyl radical ([CH3])", "enthalpy_of_homolysis_kj_per_mol": 327}
{"bond": "C-H", "radicals_formed": "[CH2]N(C)COC(=O)C(O)N(C)C + hydrogen atom ([H])", "enthalpy_of_homolysis_kj_per_mol": 394}
{"bond": "C-H", "radicals_formed": "CN(C)[CH]OC(=O)C(O)N(C)C + hydrogen atom ([H])", "enthalpy_of_homolysis_kj_per_mol": 400}
{"bond": "C-H", "radicals_formed": "CN(C)COC(=O)[C](O)N(C)C + hydrogen atom ([H])", "enthalpy_of_homolysis_kj_per_mol": 337}
{"bond": "O-H", "radicals_formed": "CN(C)COC(=O)C([O])N(C)C + hydrogen atom ([H])", "enthalpy_of_homolysis_kj_per_mol": 444}
{"bond": "C-H", "radicals_formed": "[CH2]N(C)C(O)C(=O)OCN(C)C + hydrogen atom ([H])", "enthalpy_of_homolysis_kj_per_mol": 383}